## Electron affinities of radicals (computed, gas phase, 298.15 K, ±0.03 eV)

| radical | anion | electron affinity (eV) |
| --- | --- | --- |
| O=C([CH]c1ccccc1)OCC1CC1 | O=C([CH-]c1ccccc1)OCC1CC1 | 2.015 |
| O=C([CH]c1ccccc1)OCCc1ccccc1 | O=C([CH-]c1ccccc1)OCCc1ccccc1 | 2.100 |
| O=C([CH]c1ccccc1)OCCl | O=C([CH-]c1ccccc1)OCCl | 2.375 |